Bond strengths, computed (isolated molecules, 298.15 K, ±2 kJ/mol)

**COC(=O)c1ccc(C2CC2)cc1C(=O)OC**

| bond | radicals formed | bond dissociation enthalpy (kJ/mol) |
| --- | --- | --- |
| C-O | [CH3] + COC(=O)c1cc(C2CC2)ccc1C([O])=O | 363 |
| C-O | C[O] + COC(=O)c1cc(C2CC2)ccc1[C]=O | 410 |
| C-C | CO[C]=O + COC(=O)c1[c]ccc(C2CC2)c1 | 433 |
| C-C | COC(=O)c1c[c]ccc1C(=O)OC + [CH]1CC1 | 475 |
| C-C | COC(=O)c1[c]cc(C2CC2)cc1 + CO[C]=O | 429 |
| C-O | COC(=O)c1ccc(C2CC2)cc1[C]=O + C[O] | 410 |
| C-O | COC(=O)c1ccc(C2CC2)cc1C([O])=O + [CH3] | 364 |
| C-H | [CH2]OC(=O)c1ccc(C2CC2)cc1C(=O)OC + [H] | 417 |
| C-H | COC(=O)c1[c]cc(C2CC2)cc1C(=O)OC + [H] | 474 |
| C-H | COC(=O)c1c[c]c(C2CC2)cc1C(=O)OC + [H] | 472 |
| C-H | COC(=O)c1ccc([C]2CC2)cc1C(=O)OC + [H] | 406 |
| C-H | COC(=O)c1ccc(C2[CH]C2)cc1C(=O)OC + [H] | 453 |
| C-H | COC(=O)c1[c]c(C2CC2)ccc1C(=O)OC + [H] | 473 |
| C-H | [CH2]OC(=O)c1cc(C2CC2)ccc1C(=O)OC + [H] | 414 |

**C1CNC2CCC2C1**

| bond | radicals formed | bond dissociation enthalpy (kJ/mol) |
| --- | --- | --- |
| C-H | [CH]1CNC2CCC2C1 + [H] | 418 |
| C-H | [CH]1CCC2CCC2N1 + [H] | 384 |
| N-H | C1C[N]C2CCC2C1 + [H] | 394 |
| C-H | C1CN[C]2CCC2C1 + [H] | 396 |
| C-H | [CH]1CC2CCCNC12 + [H] | 423 |
| C-H | [CH]1CC2NCCCC12 + [H] | 424 |
| C-H | C1CNC2CC[C]2C1 + [H] | 415 |
| C-H | [CH]1CCNC2CCC12 + [H] | 405 |

**C=Cc1cnc(C(=O)OC)cn1**

| bond | radicals formed | bond dissociation enthalpy (kJ/mol) |
| --- | --- | --- |
| C-C | [CH]=C + COC(=O)c1cn[c]cn1 | 475 |
| C-C | C=Cc1cn[c]cn1 + CO[C]=O | 420 |
| C-O | C=Cc1cnc([C]=O)cn1 + C[O] | 421 |
| C-O | C=Cc1cnc(C([O])=O)cn1 + [CH3] | 370 |
| C-H | [CH]=Cc1cnc(C(=O)OC)cn1 + [H] | 467 |
| C-H | C=[C]c1cnc(C(=O)OC)cn1 + [H] | 438 |
| C-H | C=Cc1[c]nc(C(=O)OC)cn1 + [H] | 446 |
| C-H | [CH2]OC(=O)c1cnc(C=C)cn1 + [H] | 415 |
| C-H | C=Cc1cnc(C(=O)OC)[c]n1 + [H] | 454 |